Calculated reaction energies (gas phase, 298.15 K, ±0.9 kcal/mol)

{"reaction": "CC(=O)Oc1ccc2cc(F)oc2c1 + ClCl → CC(=O)Oc1ccc2c(Cl)c(F)oc2c1 + Cl", "type": "chlorination of the aromatic ring", "reaction_enthalpy_kcal_per_mol": -24.3, "delta_g_kcal_per_mol": -23.9}
{"reaction": "NCC1CCN(c2ccccc2)C(=O)C1 + O[N+](=O)[O-] → NCC1CCN(c2ccccc2[N+](=O)[O-])C(=O)C1 + O", "type": "nitration of the aromatic ring with nitric acid", "reaction_enthalpy_kcal_per_mol": -28.1, "delta_g_kcal_per_mol": -26.1}